Electron affinities of radicals (calculated, isolated molecules, 298.15 K, from a machine-learned potential, ±0.5 kcal/mol)

| radical | anion | electron affinity (kcal/mol) |
| --- | --- | --- |
| O=C1[CH]C(F)CN1 | O=C1[CH-]C(F)CN1 | 50.0 |
| O=C1CC(F)C[N]1 | O=C1CC(F)C[N-]1 | 65.8 |
| C[C]1CC(c2ccccc2)OC1=O | C[C-]1CC(c2ccccc2)OC1=O | 40.0 |
| O=C([CH]O)C(O)C1CCC1 | O=C([CH-]O)C(O)C1CCC1 | 42.9 |
| [O]CC(=O)C(O)C1CCC1 | O=C(C[O-])C(O)C1CCC1 | 68.8 |
| O=C(CO)[C](O)C1CCC1 | O=C(CO)[C-](O)C1CCC1 | 40.0 |
| [O]C(C(=O)CO)C1CCC1 | O=C(CO)C([O-])C1CCC1 | 64.0 |
| [CH2]C(=O)OC1CCCC1Cc1ccccc1 | [CH2-]C(=O)OC1CCCC1Cc1ccccc1 | 43.1 |
| N#CC12[N]CCC1Cc1nnccc12 | N#CC12[N-]CCC1Cc1nnccc12 | 48.3 |
| [CH2]S(=O)(=O)c1ccc2ccc(N(C)C)nc2c1 | [CH2-]S(=O)(=O)c1ccc2ccc(N(C)C)nc2c1 | 54.8 |
| [CH2]C(=O)Nc1cc(CN)nc(-c2ccccc2)c1 | [CH2-]C(=O)Nc1cc(CN)nc(-c2ccccc2)c1 | 54.4 |
| CC(=O)[N]c1cc(CN)nc(-c2ccccc2)c1 | CC(=O)[N-]c1cc(CN)nc(-c2ccccc2)c1 | 76.4 |
| CC(=O)Nc1cc(C[NH])nc(-c2ccccc2)c1 | CC(=O)Nc1cc(C[NH-])nc(-c2ccccc2)c1 | 29.2 |
| CC[C](Br)C(=O)O | CC[C-](Br)C(=O)O | 45.0 |
| CCC(Br)C([O])=O | CCC(Br)C(=O)[O-] | 88.2 |
| C=C(C)C=COP([O])(=O)O | C=C(C)C=COP(=O)([O-])O | 109.2 |
| [CH2]C(=O)Nc1ccc(C#N)cc1 | [CH2-]C(=O)Nc1ccc(C#N)cc1 | 55.7 |
| CC(=O)[N]c1ccc(C#N)cc1 | CC(=O)[N-]c1ccc(C#N)cc1 | 75.1 |